## Tautomers (calculated, isolated molecules, 298.15 K, from a machine-learned potential, ±1.7 kJ/mol)

| tautomer A | tautomer B | ΔH (A to B) (kJ/mol) | ΔG (A to B) (kJ/mol) | B at equilibrium (%) |
| --- | --- | --- | --- | --- |
| NC(=O)c1cscc1S | N=C(O)c1cscc1S | 50.4 | 50.9 | <1 |
| NC(=O)c1cscc1S | NC(=O)C1=CSCC1=S | 29.0 | 28.8 | <1 |
| NC(=O)c1cscc1S | N=C(O)C1=CSCC1=S | 81.9 | 83.1 | <1 |